# Calculated electron affinities of radicals (gas phase, 298.15 K, ±0.5 kcal/mol)

radical: anion; electron affinity (kcal/mol)
- [NH]CCC=C=O: [NH-]CCC=C=O; 27.1
- [NH]c1ccc(C(=C=O)Cc2ccncc2)cc1: [NH-]c1ccc(C(=C=O)Cc2ccncc2)cc1; 43.8